# Computed conformers (isolated molecules, atoms numbered as in the SMILES, hydrogens last, ±0.004 eV)

## C#C[C@@H]1CC[C@@H]1OC(C)=O

{"conformer": "1", "shape": "C5-C6-O7-C8 -174°; C6-O7-C8-C9 177°", "delta_e_ev": 0.000}
{"conformer": "2", "shape": "C5-C6-O7-C8 76°; C6-O7-C8-C9 -179°", "delta_e_ev": 0.056}
{"conformer": "3", "shape": "C5-C6-O7-C8 173°; C6-O7-C8-C9 174°", "delta_e_ev": 0.059}
{"conformer": "4", "shape": "C5-C6-O7-C8 82°; C6-O7-C8-C9 179°", "delta_e_ev": 0.089}
{"conformer": "5", "shape": "C5-C6-O7-C8 -46°; C6-O7-C8-C9 -176°", "delta_e_ev": 0.206}

## C#C[C@@H]1CC[C@H]1OC(C)=O

{"conformer": "1", "shape": "C5-C6-O7-C8 -76°; C6-O7-C8-C9 -180°", "delta_e_ev": 0.000}
{"conformer": "2", "shape": "C5-C6-O7-C8 56°; C6-O7-C8-C9 -180°", "delta_e_ev": 0.078}
{"conformer": "3", "shape": "C5-C6-O7-C8 -81°; C6-O7-C8-C9 -179°", "delta_e_ev": 0.104}
{"conformer": "4", "shape": "C5-C6-O7-C8 176°; C6-O7-C8-C9 179°", "delta_e_ev": 0.104}

## CC(C)(CC(F)F)N1c2nc(F)c(S)cc2C[C@@H]1C(F)(F)F

{"conformer": "1", "shape": "C1-C2-C4-C5 -163°; C2-C4-C5-F6 -60°; C1-C2-N8-C9 72°; C11-C13-S14-H32 7°; C17-C18-C19-F20 -55°", "delta_e_ev": 0.000}
{"conformer": "2", "shape": "C1-C2-C4-C5 56°; C2-C4-C5-F6 45°; C1-C2-N8-C9 -165°; C11-C13-S14-H32 9°; C17-C18-C19-F20 -53°", "delta_e_ev": 0.024}
{"conformer": "3", "shape": "C1-C2-C4-C5 -43°; C2-C4-C5-F6 -179°; C1-C2-N8-C9 -48°; C11-C13-S14-H32 -8°; C17-C18-C19-F20 65°", "delta_e_ev": 0.052}
{"conformer": "4", "shape": "C1-C2-C4-C5 -162°; C2-C4-C5-F6 -61°; C1-C2-N8-C9 72°; C11-C13-S14-H32 3°; C17-C18-C19-F20 60°", "delta_e_ev": 0.080}